Computed positions (Å), displacements from the relaxed shape (Å), forces (eV/Å, ±0.009) and work on the way back, half of force times distance (eV), a distorted molecule. Atoms in the order of the SMILES, hydrogens last

**CC(C)BC[N+](=O)[O-]**

18
positions, displacements, forces, work
C 1.758 -0.428 0.789 0.000 0.000 0.000 -0.006 -0.007 0.004 0.000
C 0.241 -0.263 0.610 0.000 0.000 0.000 -0.008 0.038 0.022 0.000
C -0.405 0.120 1.950 0.000 0.000 0.000 -0.019 -0.035 -0.030 0.000
B -0.021 0.865 -0.429 0.000 0.000 0.000 0.005 0.005 -0.058 0.000
C -0.767 0.683 -1.803 0.000 0.000 0.000 0.420 0.258 -0.110 0.000
N -1.219 -0.710 -2.012 0.000 0.000 0.000 6.908 2.194 -2.487 0.000
O -2.238 -0.988 -1.626 0.088 0.023 -0.034 -8.174 -2.189 3.077 0.437
O -0.430 -1.485 -2.533 0.000 0.000 0.000 0.866 -0.305 -0.459 0.000
H 1.963 -1.198 1.534 0.000 0.000 0.000 -0.003 -0.005 0.007 0.000
H 2.250 -0.724 -0.137 0.000 0.000 0.000 0.003 -0.004 -0.016 0.000
H 2.211 0.502 1.134 0.000 0.000 0.000 0.000 0.006 -0.001 0.000
H -0.174 -1.220 0.286 0.000 0.000 0.000 0.005 -0.020 -0.005 0.000
H -1.487 0.222 1.866 0.000 0.000 0.000 0.008 0.000 0.013 0.000
H -0.003 1.064 2.319 0.000 0.000 0.000 0.012 0.024 0.009 0.000
H -0.200 -0.648 2.697 0.000 0.000 0.000 -0.001 0.000 0.003 0.000
H 0.364 1.974 -0.204 0.000 0.000 0.000 -0.001 -0.006 0.014 0.000
H -1.649 1.320 -1.844 0.000 0.000 0.000 -0.025 0.001 -0.019 0.000
H -0.104 0.937 -2.630 0.000 0.000 0.000 0.011 0.047 0.032 0.000

Sum of the work: 0.437 eV. Energy above the relaxed shape: 0.390 eV